# Bond strengths, calculated (isolated molecules, 298.15 K, some bonds left out, from a machine-learned potential, ±0.5 kcal/mol)

## O=CC1CCCC(Cl)N1

bond: radicals formed; bond dissociation enthalpy (kcal/mol)
- C-C: formyl radical, [CH]=O + ClC1CCC[CH]N1; 77.9
- C-Cl: O=CC1CCC[CH]N1 + chlorine atom, [Cl]; 84.8
- C-H: O=[C]C1CCCC(Cl)N1 + hydrogen atom, [H]; 90.4
- C-H: O=CC1CCC[C](Cl)N1 + hydrogen atom, [H]; 95.7
- C-H: O=CC1C[CH]CC(Cl)N1 + hydrogen atom, [H]; 99.9
- C-H: O=CC1[CH]CCC(Cl)N1 + hydrogen atom, [H]; 100.8
- N-H: O=CC1CCCC(Cl)[N]1 + hydrogen atom, [H]; 100.9

## O=CC1CCCC(c2ccccc2)N1

- C-C: formyl radical, [CH]=O + [CH]1CCCC(c2ccccc2)N1; 76.4
- C-H: O=CC1CCC[C](c2ccccc2)N1 + hydrogen atom, [H]; 82.6
- C-H: O=[C]C1CCCC(c2ccccc2)N1 + hydrogen atom, [H]; 88.5
- N-H: O=CC1CCCC(c2ccccc2)[N]1 + hydrogen atom, [H]; 96.0
- C-C: O=CC1CCC[CH]N1 + phenyl radical, [c]1ccccc1; 97.8
- C-H: O=CC1C[CH]CC(c2ccccc2)N1 + hydrogen atom, [H]; 99.1
- C-H: O=CC1[CH]CCC(c2ccccc2)N1 + hydrogen atom, [H]; 101.0
- C-H: O=CC1CC[CH]C(c2ccccc2)N1 + hydrogen atom, [H]; 101.0
- C-H: O=CC1CCCC(c2c[c]ccc2)N1 + hydrogen atom, [H]; 112.4
- C-H: O=CC1CCCC(c2[c]cccc2)N1 + hydrogen atom, [H]; 112.5
- C-H: O=CC1CCCC(c2cc[c]cc2)N1 + hydrogen atom, [H]; 112.8

## O=[N+]([O-])C1CCCC(C(F)(F)F)N1

- C-N: O=[N+][O-] + FC(F)(F)C1CCC[CH]N1; 58.9
- C-H: O=[N+]([O-])C1CCC[C](C(F)(F)F)N1 + hydrogen atom, [H]; 93.2
- C-C: O=[N+]([O-])C1CCC[CH]N1 + F[C](F)F; 94.0
- C-H: O=[N+]([O-])C1C[CH]CC(C(F)(F)F)N1 + hydrogen atom, [H]; 100.0
- C-H: O=[N+]([O-])C1[CH]CCC(C(F)(F)F)N1 + hydrogen atom, [H]; 100.5
- N-H: O=[N+]([O-])C1CCCC(C(F)(F)F)[N]1 + hydrogen atom, [H]; 101.7
- C-F: O=[N+]([O-])C1CCCC([C](F)F)N1 + fluorine atom, [F]; 127.8

## O=[N+]([O-])C1CCCC(CO)N1

- C-N: O=[N+][O-] + OCC1CCC[CH]N1; 59.7
- C-C: O=[N+]([O-])C1CCC[CH]N1 + [CH2]O; 83.2
- C-H: O=[N+]([O-])C1CCC[C](CO)N1 + hydrogen atom, [H]; 91.8
- C-O: [CH2]C1CCCC([N+](=O)[O-])N1 + hydroxyl radical, [OH]; 95.8
- C-H: O=[N+]([O-])C1CCCC([CH]O)N1 + hydrogen atom, [H]; 97.0
- C-H: O=[N+]([O-])C1C[CH]CC(CO)N1 + hydrogen atom, [H]; 99.6
- N-H: O=[N+]([O-])C1CCCC(CO)[N]1 + hydrogen atom, [H]; 99.7
- C-H: O=[N+]([O-])C1[CH]CCC(CO)N1 + hydrogen atom, [H]; 100.0
- C-H: O=[N+]([O-])C1CC[CH]C(CO)N1 + hydrogen atom, [H]; 101.0
- O-H: [O]CC1CCCC([N+](=O)[O-])N1 + hydrogen atom, [H]; 105.9

## O=[N+]([O-])C1CCCC(Cl)N1

- C-N: O=[N+][O-] + ClC1CCC[CH]N1; 56.8
- C-Cl: O=[N+]([O-])C1CCC[CH]N1 + chlorine atom, [Cl]; 81.0
- C-H: O=[N+]([O-])C1CCC[C](Cl)N1 + hydrogen atom, [H]; 93.9
- C-H: O=[N+]([O-])C1CC[CH]C(Cl)N1 + hydrogen atom, [H]; 98.9
- C-H: O=[N+]([O-])C1[CH]CCC(Cl)N1 + hydrogen atom, [H]; 99.3
- C-H: O=[N+]([O-])C1C[CH]CC(Cl)N1 + hydrogen atom, [H]; 100.5
- N-H: O=[N+]([O-])C1CCCC(Cl)[N]1 + hydrogen atom, [H]; 102.0

## O=[N+]([O-])C1CCCC(O)N1

- C-N: O=[N+][O-] + OC1CCC[CH]N1; 59.0
- C-H: O=[N+]([O-])C1CCC[C](O)N1 + hydrogen atom, [H]; 94.4
- C-O: O=[N+]([O-])C1CCC[CH]N1 + hydroxyl radical, [OH]; 94.8
- C-H: O=[N+]([O-])C1C[CH]CC(O)N1 + hydrogen atom, [H]; 99.7
- C-H: O=[N+]([O-])C1CC[CH]C(O)N1 + hydrogen atom, [H]; 100.1
- N-H: O=[N+]([O-])C1CCCC(O)[N]1 + hydrogen atom, [H]; 100.7
- O-H: [O]C1CCCC([N+](=O)[O-])N1 + hydrogen atom, [H]; 108.1